Computed positions (Å), displacements from the relaxed shape (Å), forces (meV/Å, ±9) and work on the way back, half of force times distance (meV), distorted molecules. Atoms in the order of the SMILES, hydrogens last

N#C[C@@H](O)CC(=O)CCl:

N1: at (1.150, -0.421, -2.862); moved by (0.000, 0.000, 0.000); force (-9, 72, -8); work (0)
C2: at (0.908, 0.332, -2.018); moved by (0.000, 0.000, 0.000); force (20, -241, 236); work (0)
C3: at (0.618, 1.259, -0.898); moved by (0.000, 0.000, 0.000); force (-1338, 1197, -1362); work (0)
O4: at (-0.500, 2.064, -1.159); moved by (0.000, 0.000, 0.000); force (-531, 1276, -1366); work (0)
C5: at (0.219, 0.633, 0.339); moved by (-0.277, 0.162, -0.065); force (7963, -4603, 2917); work (1571)
C6: at (-0.667, -0.492, 0.385); moved by (0.000, 0.000, 0.000); force (-2191, 614, -285); work (0)
O7: at (-1.584, -0.382, -0.400); moved by (0.000, 0.000, 0.000); force (-1228, -1197, -865); work (0)
C8: at (-0.666, -1.655, 1.353); moved by (0.000, 0.000, 0.000); force (536, 91, -67); work (0)
Cl9: at (0.004, -1.224, 2.941); moved by (0.000, 0.000, 0.000); force (-15, 26, -34); work (0)
H10: at (1.469, 1.934, -0.818); moved by (0.000, 0.000, 0.000); force (-9, -152, 322); work (0)
H11: at (-1.260, 1.470, -1.198); moved by (0.000, 0.000, 0.000); force (-16, -19, -51); work (0)
H12: at (0.340, 1.172, 1.225); moved by (0.000, 0.000, 0.000); force (-472, 1343, 1104); work (0)
H13: at (1.419, -0.069, 0.622); moved by (0.000, 0.000, 0.000); force (-2687, 1492, -509); work (0)
H14: at (-0.047, -2.450, 0.939); moved by (0.000, 0.000, 0.000); force (-19, 2, 29); work (0)
H15: at (-1.682, -2.011, 1.484); moved by (0.000, 0.000, 0.000); force (-3, 98, -60); work (0)

Sum of the work: 1571 meV. Energy above the relaxed shape: 1982 meV

C=C(C)[C@@H]1CCC=C[C@H]1F:

C1: at (0.344, 0.855, -2.594); moved by (-0.011, 0.043, 0.052); force (946, 1794, -5615); work (113)
C2: at (0.140, -0.004, -1.706); moved by (0.071, 0.056, -0.029); force (-3247, -5772, 4510); work (342)
C3: at (-0.277, -1.501, -1.997); moved by (-0.041, -0.003, -0.016); force (5490, 1554, 247); work (117)
C4: at (0.007, 0.340, -0.257); moved by (-0.056, -0.035, -0.022); force (3555, 2344, 1462); work (157)
C5: at (1.042, -0.411, 0.682); moved by (-0.008, 0.001, 0.049); force (14, 757, -1575); work (38)
C6: at (1.248, 0.271, 2.059); moved by (0.057, 0.038, 0.053); force (-2439, -3228, 214); work (125)
C7: at (-0.188, 0.601, 2.671); moved by (-0.041, 0.016, 0.083); force (994, -619, -4044); work (193)
C8: at (-1.290, 0.583, 1.819); moved by (-0.019, -0.007, -0.052); force (1699, 667, 5179); work (153)
C9: at (-1.315, 0.278, 0.424); moved by (-0.005, 0.008, 0.014); force (-304, -2826, -2485); work (28)
F10: at (-2.196, 1.072, -0.213); moved by (-0.016, -0.098, -0.004); force (-1343, 2060, -797); work (89)
H11: at (0.570, 1.860, -2.459); moved by (0.002, 0.012, -0.038); force (248, 1553, 700); work (4)
H12: at (0.338, 0.567, -3.660); moved by (-0.036, 0.056, 0.025); force (31, 47, 606); work (-8)
H13: at (-1.179, -1.803, -1.713); moved by (0.057, -0.029, -0.072); force (-3937, -583, 1515); work (158)
H14: at (-0.218, -1.671, -3.034); moved by (-0.036, 0.013, 0.017); force (297, -310, -1340); work (19)
H15: at (0.452, -2.206, -1.468); moved by (-0.016, -0.040, 0.015); force (-778, 935, -803); work (18)
H16: at (0.402, 1.413, -0.187); moved by (0.061, -0.020, 0.010); force (-882, -910, 0); work (18)
H17: at (0.694, -1.428, 0.684); moved by (0.003, 0.010, -0.070); force (-219, -640, 938); work (36)
H18: at (1.995, -0.502, 0.131); moved by (-0.020, -0.036, 0.000); force (-217, 375, 247); work (5)
H19: at (1.763, -0.560, 2.653); moved by (0.039, -0.127, -0.034); force (-505, 1594, -230); work (107)
H20: at (1.841, 1.137, 1.956); moved by (0.042, -0.003, 0.023); force (748, 935, 105); work (-16)
H21: at (-0.146, 0.905, 3.683); moved by (0.041, 0.059, 0.045); force (-731, 194, 814); work (-9)
H22: at (-2.211, 0.830, 2.352); moved by (0.009, -0.011, 0.025); force (-123, -91, -670); work (8)
H23: at (-1.777, -0.715, 0.158); moved by (-0.036, 0.007, -0.088); force (705, 169, 1019); work (57)

Sum of the work: 1752 meV. Energy above the relaxed shape: 1731 meV

O=C[C@@H]1C[C@H]1C(=O)O:

O1: at (-0.982, 2.544, -0.364); moved by (0.000, 0.000, 0.000); force (55, -81, -75); work (0)
C2: at (-0.038, 1.996, -0.887); moved by (0.000, 0.000, 0.000); force (-27, 66, 468); work (0)
C3: at (0.201, 0.536, -0.807); moved by (0.000, 0.000, 0.000); force (1457, 173, -1926); work (0)
C4: at (-1.003, -0.359, -0.784); moved by (0.000, 0.000, 0.000); force (-906, -1412, -2474); work (0)
C5: at (-0.153, -0.270, 0.332); moved by (0.088, -0.128, -0.150); force (-4113, 6380, 7760); work (1171)
C6: at (0.622, -1.249, 0.946); moved by (0.000, 0.000, 0.000); force (1794, -2471, -120); work (0)
O7: at (1.191, -2.031, 0.227); moved by (0.000, 0.000, 0.000); force (780, -998, 90); work (0)
O8: at (0.705, -1.292, 2.288); moved by (0.000, 0.000, 0.000); force (-311, 397, -291); work (0)
H9: at (0.699, 2.577, -1.464); moved by (0.000, 0.000, 0.000); force (-25, -62, -38); work (0)
H10: at (1.099, 0.149, -1.264); moved by (0.000, 0.000, 0.000); force (-59, 156, -570); work (0)
H11: at (-1.961, 0.132, -0.852); moved by (0.000, 0.000, 0.000); force (30, -62, 403); work (0)
H12: at (-0.892, -1.323, -1.255); moved by (0.000, 0.000, 0.000); force (-163, 92, -655); work (0)
H13: at (-0.675, 0.501, 1.231); moved by (0.000, 0.000, 0.000); force (1484, -2190, -2468); work (0)
H14: at (1.275, -2.042, 2.500); moved by (0.000, 0.000, 0.000); force (3, 11, -103); work (0)

Sum of the work: 1171 meV. Energy above the relaxed shape: 1298 meV